Torsional profiles of C/C=C/c1ccc(OC)cc1 (calculated, gas phase, the rest relaxed at each angle, atoms numbered as in the SMILES, hydrogens last, machine-learned potential, ±0.4 kJ/mol)

{"c6_c7_o8_c9_angle_degrees": 0, "torsional_energy_kj_per_mol": 0.0}
{"c6_c7_o8_c9_angle_degrees": 30, "torsional_energy_kj_per_mol": 4.6}
{"c6_c7_o8_c9_angle_degrees": 60, "torsional_energy_kj_per_mol": 11.8}
{"c6_c7_o8_c9_angle_degrees": 90, "torsional_energy_kj_per_mol": 13.2}
{"c6_c7_o8_c9_angle_degrees": 120, "torsional_energy_kj_per_mol": 12.0}
{"c6_c7_o8_c9_angle_degrees": 150, "torsional_energy_kj_per_mol": 5.6}
{"c6_c7_o8_c9_angle_degrees": 180, "torsional_energy_kj_per_mol": 0.9}
{"c6_c7_o8_c9_angle_degrees": 210, "torsional_energy_kj_per_mol": 5.6}
{"c6_c7_o8_c9_angle_degrees": 240, "torsional_energy_kj_per_mol": 12.0}
{"c6_c7_o8_c9_angle_degrees": 270, "torsional_energy_kj_per_mol": 13.2}
{"c6_c7_o8_c9_angle_degrees": 300, "torsional_energy_kj_per_mol": 11.8}
{"c6_c7_o8_c9_angle_degrees": 330, "torsional_energy_kj_per_mol": 4.6}